Calculated enthalpies of isomers (gas phase, 298.15 K, machine-learned potential, ±0.012 eV):

C15H24N2O5S

isomer	enthalpy above the lowest of these (eV)
C[C@@H]([C@@H](CO)N(C)C)[C@@H](C)c1nc(S(C)(=O)=O)c(C=O)cc1O	0.000
C[C@@H]([C@H](C)c1nc(S(C)(=O)=O)c(C=O)cc1O)[C@@H](CO)N(C)C	0.024
C[C@@H]([C@@H](C)c1nc(S(C)(=O)=O)c(C=O)cc1O)[C@H](CO)N(C)C	0.112
C[C@H]([C@@H](CO)N(C)C)[C@@H](C)c1nc(S(C)(=O)=O)c(C=O)cc1O	0.169

C10H19NO

isomer	enthalpy above the lowest of these (eV)
CC(=O)N[C@@H]1CCC[C@H]1C(C)C	0.000
CC(=O)N[C@@H]1CCC[C@@H]1C(C)C	0.023